Isomers, computed (gas phase, 298.15 K)

**C5H6ClN (±1.4 kJ/mol)**

isomer: ΔH relative to the lowest isomer listed (kJ/mol)
ClN1C=CC=CC1: 145.4
C#CC[C@H]1C[N@]1Cl: 312.6
C#CC[C@H]1N[C@@H]1Cl: 216.5
CC#C[C@H]1N[C@@H]1Cl: 206.2
N#C[C@H]1CC[C@@H]1Cl: 27.1
ClC1C=CNC=C1: 0.0

**C7H5N5O (±1 kJ/mol)**

C(=N\c1ncncn1)/c1ncco1: 0.0
C(=N/c1ncncn1)/c1ncco1: 6.1

**C4H8O2S (±1.4 kJ/mol)**

CO[C@H](O)/C=C\S: 16.4
CO/C=C/[S@](C)=O: 94.8
C=C[C@H](O)[S@@](C)=O: 49.9
C=COC[S@](C)=O: 102.8
CO/C=C/[C@H](O)S: 33.6
OC[C@H](O)/C=C/S: 0.0

**C10H13FN4O2S (±1.2 kJ/mol)**

O=C(N[C@H]1Oc2[nH]nnc2[C@H]1F)[C@H]1CCCCS1: 0.5
O=C(N[C@H]1Oc2[nH]nnc2[C@@H]1F)[C@@H]1CCCCS1: 17.1
O=C(N[C@H]1Oc2[nH]nnc2[C@H]1F)[C@@H]1CCCCS1: 0.0
O=C(N[C@H]1Oc2[nH]nnc2[C@@H]1F)[C@H]1CCCCS1: 16.6

**C12H17N (±2 kJ/mol)**

CC(C)(C)c1cccnc1C1CC1: 84.4
CC(C)(C)c1ccnc(C2CC2)c1: 58.9
CC(C)(C)c1ncccc1C1CC1: 93.4
CC(C)(C)c1cc(C2CC2)ccn1: 61.3
CC(C)c1cccc2c1CCNC2: 0.0

**C10H8Cl2O2 (±1 kJ/mol)**

O=C1OC[C@H](c2ccc(Cl)cc2)[C@@H]1Cl: 5.5
O=C1OC[C@H](c2ccc(Cl)cc2)[C@H]1Cl: 0.0